Electron affinities of radicals (calculated, isolated molecules, 298.15 K, ±0.02 eV)

radical: anion, electron affinity (eV)
COc1ccc([NH])o1: COc1ccc([NH-])o1, 1.005
CC(C)(C)[CH]C(=O)NCC(F)(F)F: CC(C)(C)[CH-]C(=O)NCC(F)(F)F, 1.908
COC(=O)[CH]c1ccc(C(F)(F)F)cc1: COC(=O)[CH-]c1ccc(C(F)(F)F)cc1, 2.429
CSCC(=O)C=C(O)[CH]C(C)=O: CSCC(=O)C=C(O)[CH-]C(C)=O, 2.947
CSCC(=O)C=C([O])CC(C)=O: CSCC(=O)C=C([O-])CC(C)=O, 3.072
CC(C)(C)CC(=O)[N]CC(F)(F)F: CC(C)(C)CC(=O)[N-]CC(F)(F)F, 3.321
[O]B(O)CC(Cc1ccccc1)=NO: [O-]B(O)CC(Cc1ccccc1)=NO, 3.323